Computed conformers (gas phase, atoms numbered as in the SMILES, hydrogens last, from a machine-learned potential, ±0.004 eV):

CC(C)[C@]1([C@@H](O)c2cncs2)CCCCN1C(=O)Nc1cc[nH]n1

{"conformer": "1", "shape": "C1-C2-C4-C5 88°; C2-C4-C5-O6 -179°; C4-C5-O6-H33 -69°; C4-C5-C7-C8 99°; C15-N16-C17-O18 -165°; hydrogen bond O6-H···N24 1.94 Å", "energy_above_the_lowest_ev": 0.000}
{"conformer": "2", "shape": "C1-C2-C4-C5 89°; C2-C4-C5-O6 177°; C4-C5-O6-H33 -170°; C4-C5-C7-C8 103°; C15-N16-C17-O18 -171°", "energy_above_the_lowest_ev": 0.119}
{"conformer": "3", "shape": "C1-C2-C4-C5 -85°; C2-C4-C5-O6 46°; C4-C5-O6-H33 159°; C4-C5-C7-C8 124°; C15-N16-C17-O18 24°; hydrogen bond N19-H···O6 1.71 Å", "energy_above_the_lowest_ev": 0.127}
{"conformer": "4", "shape": "C1-C2-C4-C5 -175°; C2-C4-C5-O6 -74°; C4-C5-O6-H33 179°; C4-C5-C7-C8 108°; C15-N16-C17-O18 -12°", "energy_above_the_lowest_ev": 0.225}

C=CN1CC[C@H](C(C)(C)C)CC1=O

{"conformer": "1", "shape": "C1-C2-N3-C4 -2°; C5-C6-C7-C8 -55°", "energy_above_the_lowest_ev": 0.000}
{"conformer": "2", "shape": "C1-C2-N3-C4 -7°; C5-C6-C7-C8 51°", "energy_above_the_lowest_ev": 0.109}
{"conformer": "3", "shape": "C1-C2-N3-C4 1°; C5-C6-C7-C8 -68°", "energy_above_the_lowest_ev": 0.130}
{"conformer": "4", "shape": "C1-C2-N3-C4 -176°; C5-C6-C7-C8 -174°", "energy_above_the_lowest_ev": 0.179}
{"conformer": "5", "shape": "C1-C2-N3-C4 180°; C5-C6-C7-C8 169°", "energy_above_the_lowest_ev": 0.222}